# Deprotonation enthalpies, computed (gas phase, 298.15 K, from a machine-learned potential, ±0.03 eV)

## CC(=O)Oc1cc(-c2ccccc2)no1

| ion formed | atom | deprotonation enthalpy (eV) |
| --- | --- | --- |
| [CH2-]C(=O)Oc1cc(-c2ccccc2)no1 | C | 15.176 |

## N#CCC(=O)c1cccc(C(F)(F)F)c1

| ion formed | atom | deprotonation enthalpy (eV) |
| --- | --- | --- |
| N#C[CH-]C(=O)c1cccc(C(F)(F)F)c1 | C | 14.232 |

## CC(=O)CNc1cccc(C)c1

| ion formed | atom | deprotonation enthalpy (eV) |
| --- | --- | --- |
| CC(=O)[CH-]Nc1cccc(C)c1 | C | 15.393 |
| [CH2-]C(=O)CNc1cccc(C)c1 | C | 15.476 |
| CC(=O)C[N-]c1cccc(C)c1 | N | 15.504 |

## CONC(=O)Nc1ccc(N)cc1

| ion formed | atom | deprotonation enthalpy (eV) |
| --- | --- | --- |
| CONC(=O)[N-]c1ccc(N)cc1 | N | 15.096 |
| CO[N-]C(=O)Nc1ccc(N)cc1 | N | 15.175 |
| CONC(=O)Nc1ccc([NH-])cc1 | N | 15.586 |

## CC(C)(c1cc(Cl)cc2nn[nH]c12)C(N)S(=O)(=O)C(CN)NN

| ion formed | atom | deprotonation enthalpy (eV) |
| --- | --- | --- |
| CC(C)(c1cc(Cl)cc2nn[n-]c12)C(N)S(=O)(=O)C(CN)NN | N | 13.935 |
| CC(C)(c1cc(Cl)cc2nn[nH]c12)[C-](N)S(=O)(=O)C(CN)NN | C | 15.070 |
| CC(C)(c1cc(Cl)cc2nn[nH]c12)C(N)S(=O)(=O)[C-](CN)NN | C | 15.186 |